# Deprotonation enthalpies (calculated, gas phase, 298.15 K, machine-learned potential, ±2 kJ/mol)

## CC(C)(CC(=O)O)[N+](=O)[O-]

ion formed	atom	deprotonation enthalpy (kJ/mol)
CC(C)(CC(=O)[O-])[N+](=O)[O-]	O	1394
CC(C)([CH-]C(=O)O)[N+](=O)[O-]	C	1479

## N#CC1CCC(C=O)C(C2CC2)C1

ion formed	atom	deprotonation enthalpy (kJ/mol)
N#CC1CC[C-](C=O)C(C2CC2)C1	C	1484
N#C[C-]1CCC(C=O)C(C2CC2)C1	C	1540

## OCc1ccc2c(Cl)c[nH]c2c1

ion formed	atom	deprotonation enthalpy (kJ/mol)
OCc1ccc2c(Cl)c[n-]c2c1	N	1413
[O-]Cc1ccc2c(Cl)c[nH]c2c1	O	1531